## Calculated effects of one substituent (isolated molecules, 298.15 K, ±0.5 kcal/mol)

### Bond dissociation enthalpy

| substituent | molecule | product | bond dissociation enthalpy (kcal/mol) |
| --- | --- | --- | --- |
| tert-butyl | CC(CF)CC(C)(C)C | [CH2]C(CF)CC(C)(C)C + [H] | 101.1 |
| cyclopropyl | CC(CF)CC1CC1 | [CH2]C(CF)CC1CC1 + [H] | 101.5 |
| ethyl | CCCC(C)CF | [CH2]C(CF)CCC + [H] | 101.5 |
| amino | CC(CN)CF | [CH2]C(CN)CF + [H] | 101.6 |
| benzyl | CC(CF)CCc1ccccc1 | [CH2]C(CF)CCc1ccccc1 + [H] | 101.7 |
| H | CC(C)CF | [CH2]C(C)CF + [H] | 101.7 |
| isopropyl | CC(C)CC(C)CF | [CH2]C(CF)CC(C)C + [H] | 101.7 |
| hydroxymethyl | CC(CF)CCO | [CH2]C(CF)CCO + [H] | 101.8 |
| vinyl | C=CCC(C)CF | [CH2]C(CF)CC=C + [H] | 102.0 |
| methylthio | CSCC(C)CF | [CH2]C(CF)CSC + [H] | 102.1 |
| trifluoromethyl | CC(CF)CC(F)(F)F | [CH2]C(CF)CC(F)(F)F + [H] | 102.1 |
| mercapto | CC(CF)CS | [CH2]C(CF)CS + [H] | 102.1 |
| ethynyl | C#CCC(C)CF | C#CCC([CH2])CF + [H] | 102.1 |
| methoxy | COCC(C)CF | [CH2]C(CF)COC + [H] | 102.1 |
| aminomethyl | CC(CF)CCN | [CH2]C(CF)CCN + [H] | 102.1 |
| dimethylamino | CC(CF)CN(C)C | [CH2]C(CF)CN(C)C + [H] | 102.1 |
| acetoxy | CC(=O)OCC(C)CF | [CH2]C(CF)COC(C)=O + [H] | 102.2 |
| fluoro | CC(CF)CF | [CH2]C(CF)CF + [H] | 102.2 |
| carbamoyl | CC(CF)CC(N)=O | [CH2]C(CF)CC(N)=O + [H] | 102.2 |
| phenyl | CC(CF)Cc1ccccc1 | [CH2]C(CF)Cc1ccccc1 + [H] | 102.2 |
| acetyl | CC(=O)CC(C)CF | [CH2]C(CF)CC(C)=O + [H] | 102.3 |
| bromo | CC(CF)CBr | [CH2]C(CF)CBr + [H] | 102.3 |
| chloro | CC(CF)CCl | [CH2]C(CF)CCl + [H] | 102.3 |
| acetamido | CC(=O)NCC(C)CF | [CH2]C(CF)CNC(C)=O + [H] | 102.3 |
| formyl | CC(CF)CC=O | [CH2]C(CF)CC=O + [H] | 102.3 |
| hydroxy | CC(CO)CF | [CH2]C(CO)CF + [H] | 102.4 |
| cyano | CC(CF)CC#N | [CH2]C(CF)CC#N + [H] | 102.4 |
| methyl | CCC(C)CF | [CH2]C(CC)CF + [H] | 102.4 |
| carboxy | CC(CF)CC(=O)O | [CH2]C(CF)CC(=O)O + [H] | 102.4 |
| nitro | CC(CF)C[N+](=O)[O-] | [CH2]C(CF)C[N+](=O)[O-] + [H] | 102.4 |
| methylsulfonyl | CC(CF)CS(C)(=O)=O | [CH2]C(CF)CS(C)(=O)=O + [H] | 102.6 |
| methoxycarbonyl | COC(=O)CC(C)CF | [CH2]C(CF)CC(=O)OC + [H] | 102.7 |

### Deprotonation enthalpy

| substituent | molecule | product | deprotonation enthalpy (kcal/mol) |
| --- | --- | --- | --- |
| nitro | C=CCC(C)C[N+](=O)[O-] | C=CCC(C)[CH-][N+](=O)[O-] | 353.8 |
| formyl | C=CCC(C)CC=O | C=CCC(C)[CH-]C=O | 360.8 |
| acetyl | C=CCC(C)CC(C)=O | C=CCC(C)[CH-]C(C)=O | 363.6 |
| carboxy | C=CCC(C)CC(=O)O | C=CCC(C)[CH-]C(=O)O | 366.2 |
| methylsulfonyl | C=CCC(C)CS(C)(=O)=O | C=CCC(C)[CH-]S(C)(=O)=O | 367.1 |
| methoxycarbonyl | C=CCC(C)CC(=O)OC | C=CCC(C)[CH-]C(=O)OC | 369.0 |
| carbamoyl | C=CCC(C)CC(N)=O | C=CCC(C)[CH-]C(N)=O | 371.8 |
| cyano | C=CCC(C)CC#N | C=CCC(C)[CH-]C#N | 372.8 |

| substituent | molecule | product | deprotonation enthalpy (kcal/mol) |
| --- | --- | --- | --- |
| nitro | C=CCSC[N+](=O)[O-] | C=CCS[CH-][N+](=O)[O-] | 345.3 |
| formyl | C=CCSCC=O | C=CCS[CH-]C=O | 352.3 |
| methylsulfonyl | C=CCSCS(C)(=O)=O | C=CCS[CH-]S(C)(=O)=O | 354.0 |
| carboxy | C=CCSCC(=O)O | C=CCS[CH-]C(=O)O | 354.2 |
| acetyl | C=CCSCC(C)=O | C=CCS[CH-]C(C)=O | 354.9 |
| cyano | C=CCSCC#N | C=CCS[CH-]C#N | 355.9 |
| methoxycarbonyl | C=CCSCC(=O)OC | C=CCS[CH-]C(=O)OC | 359.5 |
| carbamoyl | C=CCSCC(N)=O | C=CCS[CH-]C(N)=O | 360.9 |